# Computed conformers (isolated molecules, atoms numbered as in the SMILES, hydrogens last, ±0.1 kcal/mol)

## CC(C)N1CCN(Cc2ccccc2)CC1

{"conformer": "1", "shape": "C1-C2-N4-C5 56°; C6-N7-C8-C9 63°; N7-C8-C9-C10 12°; C2 on N4 equatorial; C8 on N7 equatorial", "energy_above_the_lowest_kcal_per_mol": 0.00}
{"conformer": "2", "shape": "C1-C2-N4-C5 -57°; C6-N7-C8-C9 -66°; N7-C8-C9-C10 126°; C2 on N4 axial; C8 on N7 axial", "energy_above_the_lowest_kcal_per_mol": 2.31}
{"conformer": "3", "shape": "C1-C2-N4-C5 178°; C6-N7-C8-C9 -66°; N7-C8-C9-C10 -53°", "energy_above_the_lowest_kcal_per_mol": 3.29}
{"conformer": "4", "shape": "C1-C2-N4-C5 53°; C6-N7-C8-C9 -171°; N7-C8-C9-C10 52°; C2 on N4 axial; C8 on N7 axial", "energy_above_the_lowest_kcal_per_mol": 3.76}
{"conformer": "5", "shape": "C1-C2-N4-C5 54°; C6-N7-C8-C9 -66°; N7-C8-C9-C10 -54°; C2 on N4 axial; C8 on N7 axial", "energy_above_the_lowest_kcal_per_mol": 3.78}

## C[Si](C)(C)C#C[C@H](C(=O)c1nncs1)[C@@H]1C[C@H]1C=O

{"conformer": "1", "shape": "C6-C7-C8-O9 -106°; C7-C8-C10-N11 10°; C6-C7-C15-C16 33°; C16-C17-C18-O19 34°", "energy_above_the_lowest_kcal_per_mol": 0.00}
{"conformer": "2", "shape": "C6-C7-C8-O9 -35°; C7-C8-C10-N11 -6°; C6-C7-C15-C16 -83°; C16-C17-C18-O19 32°", "energy_above_the_lowest_kcal_per_mol": 0.22}
{"conformer": "3", "shape": "C6-C7-C8-O9 129°; C7-C8-C10-N11 -1°; C6-C7-C15-C16 32°; C16-C17-C18-O19 34°", "energy_above_the_lowest_kcal_per_mol": 0.70}
{"conformer": "4", "shape": "C6-C7-C8-O9 122°; C7-C8-C10-N11 -5°; C6-C7-C15-C16 -94°; C16-C17-C18-O19 28°", "energy_above_the_lowest_kcal_per_mol": 1.12}
{"conformer": "5", "shape": "C6-C7-C8-O9 -43°; C7-C8-C10-N11 -3°; C6-C7-C15-C16 144°; C16-C17-C18-O19 31°", "energy_above_the_lowest_kcal_per_mol": 1.49}

## C[Si](C)(C)C#C[C@H](C(=O)c1nncs1)[C@@H]1C[C@@H]1C=O

{"conformer": "1", "shape": "C6-C7-C8-O9 -111°; C7-C8-C10-N11 7°; C6-C7-C15-C16 -97°; C16-C17-C18-O19 -25°", "energy_above_the_lowest_kcal_per_mol": 0.00}
{"conformer": "2", "shape": "C6-C7-C8-O9 -111°; C7-C8-C10-N11 7°; C6-C7-C15-C16 -98°; C16-C17-C18-O19 -25°", "energy_above_the_lowest_kcal_per_mol": 0.07}
{"conformer": "3", "shape": "C6-C7-C8-O9 -11°; C7-C8-C10-N11 -2°; C6-C7-C15-C16 -62°; C16-C17-C18-O19 -20°", "energy_above_the_lowest_kcal_per_mol": 1.03}
{"conformer": "4", "shape": "C6-C7-C8-O9 121°; C7-C8-C10-N11 -10°; C6-C7-C15-C16 -87°; C16-C17-C18-O19 -18°", "energy_above_the_lowest_kcal_per_mol": 1.46}

## c1ccc2c(c1)CCC[C@H]2CC[C@H]1CCCC[C@@H]2CNCC[C@@H]12

{"conformer": "1", "shape": "C9-C10-C11-C12 -55°; C10-C11-C12-C13 -56°; C11-C12-C13-C14 173°; C17 on C18 equatorial; C13 on C23 equatorial", "energy_above_the_lowest_kcal_per_mol": 0.00}
{"conformer": "2", "shape": "C9-C10-C11-C12 74°; C10-C11-C12-C13 -170°; C11-C12-C13-C14 72°; C17 on C18 equatorial; C13 on C23 equatorial", "energy_above_the_lowest_kcal_per_mol": 0.29}
{"conformer": "3", "shape": "C9-C10-C11-C12 -55°; C10-C11-C12-C13 -166°; C11-C12-C13-C14 73°; C17 on C18 equatorial; C13 on C23 equatorial", "energy_above_the_lowest_kcal_per_mol": 0.55}
{"conformer": "4", "shape": "C9-C10-C11-C12 -138°; C10-C11-C12-C13 -175°; C11-C12-C13-C14 72°; C17 on C18 equatorial; C13 on C23 equatorial", "energy_above_the_lowest_kcal_per_mol": 1.97}
{"conformer": "5", "shape": "C9-C10-C11-C12 -130°; C10-C11-C12-C13 71°; C11-C12-C13-C14 72°; C17 on C18 equatorial; C13 on C23 equatorial", "energy_above_the_lowest_kcal_per_mol": 2.17}

## COCC[C@H](O)[C@@H](O)N(C)C

{"conformer": "1", "shape": "C1-O2-C3-C4 -177°; O2-C3-C4-C5 65°; C3-C4-C5-O6 -64°; C4-C5-O6-H20 31°; C4-C5-C7-O8 81°; hydrogen bond O6-H···O2 1.87 Å; hydrogen bond O8-H···O6 1.99 Å", "energy_above_the_lowest_kcal_per_mol": 0.00}
{"conformer": "2", "shape": "C1-O2-C3-C4 79°; O2-C3-C4-C5 64°; C3-C4-C5-O6 -60°; C4-C5-O6-H20 35°; C4-C5-C7-O8 81°; hydrogen bond O6-H···O2 1.87 Å; hydrogen bond O8-H···O6 2.00 Å", "energy_above_the_lowest_kcal_per_mol": 1.12}
{"conformer": "3", "shape": "C1-O2-C3-C4 -81°; O2-C3-C4-C5 -56°; C3-C4-C5-O6 67°; C4-C5-O6-H20 -48°; C4-C5-C7-O8 -177°; hydrogen bond O6-H···O2 1.97 Å; hydrogen bond O8-H···O6 2.21 Å", "energy_above_the_lowest_kcal_per_mol": 1.25}
{"conformer": "4", "shape": "C1-O2-C3-C4 -179°; O2-C3-C4-C5 53°; C3-C4-C5-O6 173°; C4-C5-O6-H20 -168°; C4-C5-C7-O8 55°; hydrogen bond O6-H···N9 2.22 Å", "energy_above_the_lowest_kcal_per_mol": 1.62}
{"conformer": "5", "shape": "C1-O2-C3-C4 -178°; O2-C3-C4-C5 65°; C3-C4-C5-O6 -67°; C4-C5-O6-H20 35°; C4-C5-C7-O8 59°; hydrogen bond O6-H···O2 1.92 Å", "energy_above_the_lowest_kcal_per_mol": 2.11}

## O=C(Cn1ncnn1)c1ncncn1

{"conformer": "1", "shape": "O1-C2-C3-N4 -1°; C2-C3-N4-N5 -84°; O1-C2-C9-N10 -2°", "energy_above_the_lowest_kcal_per_mol": 0.00}
{"conformer": "2", "shape": "O1-C2-C3-N4 139°; C2-C3-N4-N5 -42°; O1-C2-C9-N10 -28°", "energy_above_the_lowest_kcal_per_mol": 0.47}
{"conformer": "3", "shape": "O1-C2-C3-N4 -137°; C2-C3-N4-N5 -145°; O1-C2-C9-N10 26°", "energy_above_the_lowest_kcal_per_mol": 0.74}
{"conformer": "4", "shape": "O1-C2-C3-N4 102°; C2-C3-N4-N5 45°; O1-C2-C9-N10 -27°", "energy_above_the_lowest_kcal_per_mol": 2.34}